Heats of reaction, computed (gas phase, 298.15 K, machine-learned potential, ±0.03 eV)

reaction	type	ΔH (eV)	ΔG (eV)
C[Si](C)(C)C1CCC1 (trimethylsilylcyclobutane) + ClCl (chlorine) ⇌ C[Si](C)(C)C1CC(Cl)C1 + Cl (hydrogen chloride)	chlorination of a saturated carbon	-1.439	-1.424
N=C(O)CCN + [H][H] (hydrogen) ⇌ NCCC(N)O	hydrogenation of the C=N bond	-0.569	-0.205
CS(=O)(=O)c1ccns1 + O[N+](=O)[O-] (nitric acid) ⇌ CS(=O)(=O)c1sncc1[N+](=O)[O-] + O (water)	nitration of the aromatic ring with nitric acid	-0.947	-0.868